Computed positions (Å) and forces (kcal/mol/Å, ±0.2), one bond to hydrogen stretched or pressed. Atoms in the order of the SMILES, hydrogens last

molecule	bond	relaxed length (Å)	length (Å)	force on H, away from its neighbour (kcal/mol/Å)	energy above the relaxed shape (kcal/mol)
CC(=O)O/C=C\C=C\C=O	C6–H15	1.081	1.405	-110.8	24.2

**CC(=O)O/C=C\C=C\C=O**

{"atoms": ["C", "C", "O", "O", "C", "C", "C", "C", "C", "O", "H", "H", "H", "H", "H", "H", "H", "H"],
 "positions": [[1.836, 2.876, -0.37], [0.822, 2.457, 0.646], [0.439, 3.098, 1.58], [0.366, 1.196, 0.36], [-0.579, 0.672, 1.204], [-1.067, -0.555, 0.983], [-0.665, -1.404, -0.114], [-1.161, -2.635, -0.333], [-0.696, -3.426, -1.47], [-1.094, -4.539, -1.736], [2.663, 2.169, -0.372], [1.387, 2.864, -1.36], [2.193, 3.87, -0.132], [-0.874, 1.309, 2.022], [-2.033, -1.031, 1.885], [0.081, -1.014, -0.797], [-1.908, -3.081, 0.312], [0.07, -2.936, -2.1]],
 "forces": [[0.3, -0.5, 0.4], [-0.2, 0.8, 0.1], [0.0, 0.0, 0.3], [0.8, -1.3, -1.9], [-6.2, -2.1, 7.0], [-65.0, -32.2, 60.3], [-6.5, -3.9, 5.6], [-0.1, -1.2, -0.7], [0.7, 0.3, -0.7], [-0.3, -0.2, 0.2], [0.0, -0.1, -0.1], [-0.2, -0.1, -0.4], [0.0, 0.3, 0.1], [0.1, 0.3, 0.0], [76.2, 37.7, -71.0], [0.2, 1.3, 0.7], [0.4, 0.8, 0.1], [-0.1, 0.0, 0.1]]}